## Conformers (computed, isolated molecules, atoms numbered as in the SMILES, hydrogens last, ±0.4 kJ/mol)

### C=C[C@@H](C[C@@H](C=C)C(=C)C)NC(C)=O

conformer: shape, ΔE (kJ/mol)
- 1: C1-C2-C3-C4 117°; C2-C3-C4-C5 -67°; C3-C4-C5-C6 175°; C4-C5-C6-C7 141°; C4-C5-C8-C9 129°, 0.0
- 2: C1-C2-C3-C4 117°; C2-C3-C4-C5 -64°; C3-C4-C5-C6 175°; C4-C5-C6-C7 -120°; C4-C5-C8-C9 -22°, 1.2
- 3: C1-C2-C3-C4 -133°; C2-C3-C4-C5 -175°; C3-C4-C5-C6 157°; C4-C5-C6-C7 -122°; C4-C5-C8-C9 -33°, 4.7
- 4: C1-C2-C3-C4 -131°; C2-C3-C4-C5 58°; C3-C4-C5-C6 70°; C4-C5-C6-C7 -126°; C4-C5-C8-C9 118°, 4.9
- 5: C1-C2-C3-C4 115°; C2-C3-C4-C5 -65°; C3-C4-C5-C6 177°; C4-C5-C6-C7 5°; C4-C5-C8-C9 126°, 10.0

### C=C[C@H](C[C@@H](C=C)C(=O)O)B(O)O

- 1: C1-C2-C3-C4 -136°; C2-C3-C4-C5 57°; C3-C4-C5-C6 56°; C4-C5-C6-C7 95°; C4-C5-C8-O9 -40°, 0.0
- 2: C1-C2-C3-C4 -129°; C2-C3-C4-C5 176°; C3-C4-C5-C6 178°; C4-C5-C6-C7 113°; C4-C5-C8-O9 -66°, 10.0
- 3: C1-C2-C3-C4 -119°; C2-C3-C4-C5 142°; C3-C4-C5-C6 -68°; C4-C5-C6-C7 -110°; C4-C5-C8-O9 -91°; hydrogen bond O12-H···O9 2.05 Å, 24.4

### C=C[C@@H](C[C@@H](C=C)B(O)O)C(=O)O

- 1: C1-C2-C3-C4 -108°; C2-C3-C4-C5 -172°; C3-C4-C5-C6 99°; C4-C5-C6-C7 -113°; C4-C5-B8-O9 60°; hydrogen bond O9-H···O12 2.01 Å, 0.0
- 2: C1-C2-C3-C4 -8°; C2-C3-C4-C5 -72°; C3-C4-C5-C6 157°; C4-C5-C6-C7 -134°; C4-C5-B8-O9 22°, 9.6
- 3: C1-C2-C3-C4 115°; C2-C3-C4-C5 176°; C3-C4-C5-C6 149°; C4-C5-C6-C7 -127°; C4-C5-B8-O9 -79°; hydrogen bond O10-H···O12 2.16 Å, 17.2
- 4: C1-C2-C3-C4 102°; C2-C3-C4-C5 55°; C3-C4-C5-C6 164°; C4-C5-C6-C7 -128°; C4-C5-B8-O9 132°, 23.1

### C=C[C@H](C[C@@H](C=C)C(=O)O)SC

- 1: C1-C2-C3-C4 -127°; C2-C3-C4-C5 176°; C3-C4-C5-C6 179°; C4-C5-C6-C7 -123°; C4-C5-C8-O9 -30°, 0.0
- 2: C1-C2-C3-C4 -122°; C2-C3-C4-C5 67°; C3-C4-C5-C6 67°; C4-C5-C6-C7 -114°; C4-C5-C8-O9 -85°, 6.7
- 3: C1-C2-C3-C4 -115°; C2-C3-C4-C5 -179°; C3-C4-C5-C6 179°; C4-C5-C6-C7 -122°; C4-C5-C8-O9 -27°, 7.3
- 4: C1-C2-C3-C4 -117°; C2-C3-C4-C5 -179°; C3-C4-C5-C6 174°; C4-C5-C6-C7 6°; C4-C5-C8-O9 -14°, 8.0
- 5: C1-C2-C3-C4 -118°; C2-C3-C4-C5 61°; C3-C4-C5-C6 164°; C4-C5-C6-C7 -122°; C4-C5-C8-O9 -39°, 9.8

### C=C[C@@H](C[C@@H](C=C)C(=O)O)SC

- 1: C1-C2-C3-C4 127°; C2-C3-C4-C5 -176°; C3-C4-C5-C6 60°; C4-C5-C6-C7 -109°; C4-C5-C8-O9 -95°, 0.0
- 2: C1-C2-C3-C4 -11°; C2-C3-C4-C5 -176°; C3-C4-C5-C6 65°; C4-C5-C6-C7 -110°; C4-C5-C8-O9 -97°, 1.0
- 3: C1-C2-C3-C4 128°; C2-C3-C4-C5 -171°; C3-C4-C5-C6 70°; C4-C5-C6-C7 11°; C4-C5-C8-O9 -11°, 4.0
- 4: C1-C2-C3-C4 126°; C2-C3-C4-C5 -64°; C3-C4-C5-C6 176°; C4-C5-C6-C7 4°; C4-C5-C8-O9 145°, 5.2
- 5: C1-C2-C3-C4 -13°; C2-C3-C4-C5 -72°; C3-C4-C5-C6 169°; C4-C5-C6-C7 6°; C4-C5-C8-O9 -14°, 7.8

### C=C[C@H](C[C@@H](C=C)C(=O)OC)C(C)=O

- 1: C1-C2-C3-C4 -123°; C2-C3-C4-C5 -179°; C3-C4-C5-C6 -175°; C4-C5-C6-C7 -111°; C4-C5-C8-O9 -72°, 0.0
- 2: C1-C2-C3-C4 -124°; C2-C3-C4-C5 160°; C3-C4-C5-C6 -66°; C4-C5-C6-C7 -15°; C4-C5-C8-O9 -91°, 0.7
- 3: C1-C2-C3-C4 -127°; C2-C3-C4-C5 63°; C3-C4-C5-C6 64°; C4-C5-C6-C7 -114°; C4-C5-C8-O9 -82°, 3.1
- 4: C1-C2-C3-C4 -124°; C2-C3-C4-C5 64°; C3-C4-C5-C6 65°; C4-C5-C6-C7 -120°; C4-C5-C8-O9 110°, 4.6
- 5: C1-C2-C3-C4 -101°; C2-C3-C4-C5 -61°; C3-C4-C5-C6 169°; C4-C5-C6-C7 -122°; C4-C5-C8-O9 -39°, 4.7